Bond lengths and angles (calculated, isolated molecules, atoms numbered as in the SMILES, hydrogens last)

N#C[C@@H]1CC[C@H]2[C@H](C[C@@H](N)CCC[C@@]2(Cl)/C=N/c2cnoc2)C1:

| bond | length (Å) |
| --- | --- |
| N1#C2 | 1.157 |
| C2-C3 | 1.465 |
| C3-C4 | 1.537 |
| C4-C5 | 1.522 |
| C5-C6 | 1.556 |
| C6-C7 | 1.546 |
| C7-C8 | 1.528 |
| C8-C9 | 1.537 |
| C9-N10 | 1.466 |
| C9-C11 | 1.524 |
| C11-C12 | 1.525 |
| C12-C13 | 1.531 |
| C13-C14 | 1.528 |
| C14-Cl15 | 1.835 |
| C14-C16 | 1.511 |
| C16=N17 | 1.273 |
| N17-C18 | 1.398 |
| C18:C19 | 1.422 |
| C19:N20 | 1.304 |
| N20:O21 | 1.395 |
| O21:C22 | 1.339 |
| C7-C23 | 1.528 |
| C23-C3 | 1.556 |
| C14-C6 | 1.548 |
| C22:C18 | 1.364 |

| angle | value (degrees) |
| --- | --- |
| N1-C2-C3 | 177.3 |
| C2-C3-C4 | 108.9 |
| C2-C3-C23 | 110.3 |
| C4-C3-C23 | 111.8 |
| C3-C4-C5 | 110.4 |
| C4-C5-C6 | 113.6 |
| C5-C6-C7 | 109.6 |
| C5-C6-C14 | 111.6 |
| C7-C6-C14 | 117.2 |
| C6-C7-C8 | 118.1 |
| C6-C7-C23 | 112.5 |
| C8-C7-C23 | 111.0 |
| C7-C8-C9 | 114.3 |
| C8-C9-N10 | 107.8 |

NCCOc1ccncc1S(=O)(=O)Nc1nnco1:

| bond | length (Å) |
| --- | --- |
| N1-C2 | 1.459 |
| C2-C3 | 1.513 |
| C3-O4 | 1.428 |
| O4-C5 | 1.338 |
| C5:C6 | 1.390 |
| C6:C7 | 1.390 |
| C7:N8 | 1.334 |
| N8:C9 | 1.334 |
| C9:C10 | 1.389 |
| C10-S11 | 1.755 |
| S11=O12 | 1.423 |
| S11=O13 | 1.425 |
| S11-N14 | 1.679 |
| N14-C15 | 1.377 |
| C15:N16 | 1.294 |
| N16:N17 | 1.404 |
| N17:C18 | 1.282 |
| C18:O19 | 1.360 |
| C10:C5 | 1.399 |
| O19:C15 | 1.346 |

| angle | value (degrees) |
| --- | --- |
| N1-C2-C3 | 109.1 |
| C2-C3-O4 | 105.3 |
| C3-O4-C5 | 119.5 |
| O4-C5-C6 | 125.3 |
| O4-C5-C10 | 117.0 |
| C6-C5-C10 | 117.7 |
| C5-C6-C7 | 118.1 |
| C6-C7-N8 | 124.9 |
| C7-N8-C9 | 116.6 |
| N8-C9-C10 | 123.4 |
| C9-C10-S11 | 119.1 |
| C9-C10-C5 | 119.4 |
| S11-C10-C5 | 121.6 |
| C10-S11-O12 | 108.4 |

COc1ccc(-c2cc(CC#N)on2)cc1:

| bond | length (Å) |
| --- | --- |
| C1-O2 | 1.415 |
| O2-C3 | 1.356 |
| C3:C4 | 1.391 |
| C4:C5 | 1.394 |
| C5:C6 | 1.389 |
| C6-C7 | 1.465 |
| C7:C8 | 1.430 |
| C8:C9 | 1.350 |
| C9-C10 | 1.492 |
| C10-C11 | 1.461 |
| C11#N12 | 1.155 |
| C9:O13 | 1.341 |
| O13:N14 | 1.395 |
| C6:C15 | 1.402 |
| C15:C16 | 1.379 |
| C16:C3 | 1.399 |
| N14:C7 | 1.313 |

| angle | value (degrees) |
| --- | --- |
| C1-O2-C3 | 117.0 |
| O2-C3-C4 | 124.5 |
| O2-C3-C16 | 115.7 |
| C4-C3-C16 | 119.8 |
| C3-C4-C5 | 119.4 |
| C4-C5-C6 | 121.3 |
| C5-C6-C7 | 120.7 |
| C5-C6-C15 | 118.7 |
| C7-C6-C15 | 120.6 |
| C6-C7-C8 | 128.3 |
| C6-C7-N14 | 120.6 |
| C8-C7-N14 | 111.1 |
| C7-C8-C9 | 103.5 |
| C8-C9-C10 | 133.8 |